## Geometry and vibrations of O=[N+]([O-])c1ccc(CSSCC(F)(F)F)cc1, C9H8F3NO2S2, computed (gas phase, Å, at the energy minimum)

Frequencies (harmonic, cm-1): 16, 26, 32, 50, 59, 83, 101, 125, 176, 221, 224, 254, 315, 352, 362, 372, 396, 418, 502, 521, 529, 538, 541, 634, 641, 646, 684, 710, 769, 774, 817, 849, 858, 872, 876, 878, 898, 984, 995, 1035, 1100, 1117, 1133, 1158, 1170, 1199, 1231, 1265, 1276, 1302, 1334, 1344, 1349, 1386, 1448, 1448, 1476, 1535, 1586, 1651, 1656, 3064, 3083, 3152, 3153, 3188, 3202, 3236, 3237
Zero-point energy: 105.2 kcal/mol
Entropy at 298.15 K (vibrations below 60 cm^-1 counted as 60): 548.3 J/(mol K)
Rotational constants (GHz): 0.685, 0.195, 0.169

25
C9H8F3NO2S2
H -1.448 0.451 -2.517
F 0.406 -3.104 0.590
H -0.083 -1.012 -1.034
C -0.695 0.863 -1.865
C -0.743 -3.272 1.259
H 0.620 3.886 -1.054
F -1.734 -2.927 0.435
H 2.864 0.103 0.808
O -2.138 2.550 -3.409
H 0.052 -2.807 3.175
S -0.726 -0.692 2.330
S 1.244 -0.227 2.442
F -0.864 -4.581 1.508
H -1.715 -2.720 3.045
H 1.863 -1.287 0.363
C -0.775 -2.489 2.546
N -1.274 3.086 -2.731
C -0.473 2.229 -1.848
O -1.026 4.283 -2.735
C 1.041 0.615 -0.200
C 0.481 2.817 -1.031
C 1.233 1.999 -0.203
C 1.839 -0.259 0.711
H 1.978 2.437 0.448
C 0.073 0.058 -1.033